Calculated bond strengths of CC#CCPS (isolated molecules, 298.15 K, ±0.4 kcal/mol)

bond	radicals formed	bond dissociation enthalpy (kcal/mol)
C-P	[CH2]C#CC + [PH]S	56.5
P-S	CC#CC[PH] + sulfanyl radical ([SH])	70.5
S-H	CC#CCP[S] + hydrogen atom ([H])	76.9
P-H	CC#CC[P]S + hydrogen atom ([H])	77.1
C-H	CC#C[CH]PS + hydrogen atom ([H])	87.4
C-H	[CH2]C#CCPS + hydrogen atom ([H])	90.5
C-C	[C]#CC + [CH2]PS	120.5
C-C	methyl radical ([CH3]) + [C]#CCPS	124.7